Conformers (calculated, isolated molecules, atoms numbered as in the SMILES, hydrogens last, ±0.4 kJ/mol):

**CNc1nc2[nH]cnc2nc1C#N**

conformer,shape,ΔE (kJ/mol)
1,C1-N2-C3-N4 -6°,0.00
2,C1-N2-C3-N4 -153°,18.81

19
CNc1nc2[nH]cnc2nc1C#N conformer 1, 0.00 kJ/mol
C -2.31 -1.27 1.36
N -1.19 -0.41 1.70
C -0.30 -0.01 0.76
N -0.40 -0.52 -0.47
C 0.54 -0.07 -1.29
N 0.73 -0.37 -2.60
C 1.83 0.36 -3.01
N 2.35 1.10 -2.07
C 1.55 0.85 -0.97
N 1.65 1.37 0.25
C 0.73 0.93 1.10
C 0.74 1.44 2.44
N 0.64 1.77 3.55
H -1.96 -2.21 0.95
H -2.87 -1.46 2.27
H -2.96 -0.80 0.62
H -1.17 0.04 2.59
H 0.19 -1.01 -3.16
H 2.20 0.29 -4.02

19
CNc1nc2[nH]cnc2nc1C#N conformer 2, 18.81 kJ/mol
C 0.81 -1.83 -2.42
N 0.41 -0.50 -1.98
C 0.19 -0.12 -0.69
N -0.67 0.90 -0.54
C -0.86 1.25 0.71
N -1.66 2.24 1.22
C -1.51 2.18 2.59
N -0.70 1.25 3.01
C -0.26 0.65 1.84
N 0.60 -0.34 1.70
C 0.84 -0.71 0.44
C 1.86 -1.70 0.28
N 2.71 -2.48 0.16
H 0.31 -2.61 -1.84
H 0.52 -1.93 -3.46
H 1.88 -1.98 -2.34
H -0.19 0.01 -2.61
H -2.24 2.86 0.69
H -2.05 2.86 3.23

**CP(C)CC(=O)/N=C/C1CC1**

conformer,shape,ΔE (kJ/mol)
1,C1-P2-C4-C5 43°; P2-C4-C5-O6 81°; C4-C5-N7-C8 -142°; N7-C8-C9-C10 147°,0.00
2,C1-P2-C4-C5 -44°; P2-C4-C5-O6 -81°; C4-C5-N7-C8 145°; N7-C8-C9-C10 -33°,0.56
3,C1-P2-C4-C5 77°; P2-C4-C5-O6 -89°; C4-C5-N7-C8 -125°; N7-C8-C9-C10 147°,3.82
4,C1-P2-C4-C5 -92°; P2-C4-C5-O6 -114°; C4-C5-N7-C8 -135°; N7-C8-C9-C10 149°,6.23
5,C1-P2-C4-C5 74°; P2-C4-C5-O6 -97°; C4-C5-N7-C8 -175°; N7-C8-C9-C10 -37°,8.71

**CP(C)CC(=O)/N=C\C1CC1**

conformer,shape,ΔE (kJ/mol)
1,C1-P2-C4-C5 -49°; P2-C4-C5-O6 -82°; C4-C5-N7-C8 117°; N7-C8-C9-C10 150°,0.00
2,C1-P2-C4-C5 42°; P2-C4-C5-O6 -86°; C4-C5-N7-C8 117°; N7-C8-C9-C10 -146°,0.56
3,C1-P2-C4-C5 177°; P2-C4-C5-O6 -98°; C4-C5-N7-C8 -113°; N7-C8-C9-C10 -150°,1.38
4,C1-P2-C4-C5 52°; P2-C4-C5-O6 87°; C4-C5-N7-C8 132°; N7-C8-C9-C10 -143°,3.46

**C=C(C)/C=C\[C@H](O)c1ccc([N+](=O)[O-])cc1**

conformer,shape,ΔE (kJ/mol)
1,C1-C2-C4-C5 -175°; C4-C5-C6-O7 -127°; C5-C6-O7-H25 53°; C5-C6-C8-C9 -59°; C10-C11-N12-O13 0°,0.00
2,C1-C2-C4-C5 51°; C4-C5-C6-O7 -113°; C5-C6-O7-H25 47°; C5-C6-C8-C9 -70°; C10-C11-N12-O13 -1°,0.45
3,C1-C2-C4-C5 -55°; C4-C5-C6-O7 -119°; C5-C6-O7-H25 52°; C5-C6-C8-C9 -96°; C10-C11-N12-O13 1°,1.30
4,C1-C2-C4-C5 -53°; C4-C5-C6-O7 -130°; C5-C6-O7-H25 -176°; C5-C6-C8-C9 -116°; C10-C11-N12-O13 -180°,2.13

**O=CC1=C[C@H]1S**

conformer,shape,ΔE (kJ/mol)
1,O1-C2-C3-C4 -175°; C4-C5-S6-H10 135°,0.00
2,O1-C2-C3-C4 -175°; C4-C5-S6-H10 -85°,1.36
3,O1-C2-C3-C4 12°; C4-C5-S6-H10 -90°,5.20
4,O1-C2-C3-C4 22°; C4-C5-S6-H10 154°,5.34
5,O1-C2-C3-C4 20°; C4-C5-S6-H10 31°,5.57

10
O=CC1=C[C@H]1S conformer 1, 0.00 kJ/mol
O 1.70 0.87 1.54
C 1.45 0.99 0.37
C 0.24 0.45 -0.24
C -0.49 0.21 -1.30
C -1.02 -0.33 0.00
S -0.97 -2.10 0.29
H 2.13 1.52 -0.32
H -0.65 0.27 -2.36
H -1.86 0.17 0.46
H -0.51 -2.03 1.55

10
O=CC1=C[C@H]1S conformer 2, 1.36 kJ/mol
O -2.24 0.54 1.38
C -1.55 1.08 0.55
C -0.43 0.42 -0.12
C 0.57 0.48 -0.94
C 0.37 -0.83 -0.24
S 1.43 -1.31 1.14
H -1.73 2.12 0.23
H 1.20 1.02 -1.62
H -0.04 -1.68 -0.78
H 2.42 -1.83 0.40

10
O=CC1=C[C@H]1S conformer 3, 5.20 kJ/mol
O -2.50 1.07 1.10
C -1.54 0.35 1.19
C -0.60 0.14 0.08
C -0.15 0.50 -1.08
C 0.61 -0.60 -0.40
S 2.20 -0.27 0.38
H -1.31 -0.21 2.11
H -0.18 1.15 -1.94
H 0.50 -1.62 -0.74
H 2.96 -0.52 -0.69

10
O=CC1=C[C@H]1S conformer 4, 5.34 kJ/mol
O 1.42 2.45 0.31
C 0.49 1.70 0.47
C 0.40 0.39 -0.17
C 0.98 -0.62 -0.74
C -0.48 -0.78 -0.48
S -1.00 -1.94 0.80
H -0.36 1.97 1.12
H 1.88 -1.11 -1.08
H -1.17 -0.73 -1.32
H -2.16 -1.34 1.08

**c1ncnc(CO[C@]23CCCNCC[C@H]2NCC3)n1**

conformer,shape,ΔE (kJ/mol)
1,N4-C5-C6-O7 99°; C5-C6-O7-C8 166°; C6-O7-C8-C9 -66°,0.00
2,N4-C5-C6-O7 -127°; C5-C6-O7-C8 95°; C6-O7-C8-C9 -60°; hydrogen bond N16-H···N12 2.28 Å,0.90
3,N4-C5-C6-O7 -58°; C5-C6-O7-C8 -102°; C6-O7-C8-C9 -65°,2.49
4,N4-C5-C6-O7 86°; C5-C6-O7-C8 -166°; C6-O7-C8-C9 -58°,2.50
5,N4-C5-C6-O7 -66°; C5-C6-O7-C8 -67°; C6-O7-C8-C9 -46°,3.14